## Calculated electron affinities of radicals (gas phase, 298.15 K, from a machine-learned potential, ±2 kJ/mol)

| radical | anion | electron affinity (kJ/mol) |
| --- | --- | --- |
| CC1CCC(N)C([S])O1 | CC1CCC(N)C([S-])O1 | 242 |